Tautomers, computed (isolated molecules, 298.15 K, ±0.3 to 0.7 kcal/mol):

tautomer A: tautomer B, ΔH (A to B) (kcal/mol), ΔG (A to B) (kcal/mol)
CC#Cc1ncn[nH]1: CC#Cc1nc[nH]n1, 1.2, 1.3
CC#Cc1ncn[nH]1: CC#Cc1nnc[nH]1, 5.7, 5.7
CC(=O)C=CCOO: C=C(O)C=CCOO, 9.9, 10.9
CCc1nccc(S)n1: CCc1nccc(=S)[nH]1, -0.5, -0.1
CCc1nccc(S)n1: CCC1=NC(=S)CC=N1, 25.9, 25.8
CCc1nccc(S)n1: CC=C1N=CCC(=S)N1, 17.1, 16.9
CCc1nccc(S)n1: CC=C1N=CC=C(S)N1, 25.7, 24.9
COc1cccc(CCC(=O)O)c1: COc1cccc(CC=C(O)O)c1, 25.0, 24.8
Nc1ccc(C(NC2CC2)C(=O)O)cc1: Nc1ccc(C(NC2CC2)=C(O)O)cc1, 20.1, 20.2
CCc1ccc2nc(OC(C)=O)[nH]c2c1: C=C(O)Oc1nc2cc(CC)ccc2[nH]1, 21.3, 21.9
CCc1ccc2nc(OC(C)=O)[nH]c2c1: C=C(O)Oc1nc2ccc(CC)cc2[nH]1, 20.8, 21.6
CCc1ccc2nc(OC(C)=O)[nH]c2c1: CCc1ccc2[nH]c(OC(C)=O)nc2c1, 0.1, 0.1
CC(=O)OCNc1cccc([N+](=O)[O-])c1: C=C(O)OCNc1cccc([N+](=O)[O-])c1, 27.6, 28.1
N#Cc1ccc(C=NOC(=O)CCO)cc1: N#Cc1ccc(C=NOC(O)=CCO)cc1, 22.7, 22.7
C#CCC(CN)C(=O)NCNC(C)=O: C#CCC(CN)=C(O)NCNC(C)=O, 25.9, 25.6
C#CCC(CN)C(=O)NCNC(C)=O: C#CCC(CN)=C(O)NCN=C(C)O, 41.0, 41.0
C#CCC(CN)C(=O)NCNC(C)=O: C#CCC(CN)C(O)=NCNC(C)=O, 14.5, 14.8
C#CCC(CN)C(=O)NCNC(C)=O: C#CCC(CN)C(O)=NCN=C(C)O, 25.6, 26.7
CC(=O)c1ccc2nc(N)[nH]c2c1: CC(=O)C1C=CC2=NC(N)=NC2=C1, 28.6, 28.1
CC(=O)c1ccc2nc(N)[nH]c2c1: C=C(O)C1C=CC2=NC(=N)NC2=C1, 45.0, 45.0
CC(=O)c1ccc2nc(N)[nH]c2c1: CC(O)=c1ccc2c(c1)NC(=N)N=2, 30.2, 30.0
CC(=O)c1ccc2nc(N)[nH]c2c1: CC(O)=c1ccc2c(c1)N=C(N)N=2, 24.6, 24.1
CC(=O)SCO: C=C(O)SCO, 20.0, 20.7